Tautomeric equilibria (computed, gas phase, 298.15 K, ±0.018 eV)

{"tautomer_a": "O=C1CC(CO)CN1Cl", "tautomer_b": "OCC1C=C(O)N(Cl)C1", "delta_h_a_to_b_ev": 0.913, "delta_g_a_to_b_ev": 0.929, "b_at_equilibrium": "<1"}
{"tautomer_a": "O=C1CC(CO)CN1F", "tautomer_b": "OCC1C=C(O)N(F)C1", "delta_h_a_to_b_ev": 0.644, "delta_g_a_to_b_ev": 0.646, "b_at_equilibrium": "<1"}